Computed isomers (isolated molecules, 298.15 K):

**C13H13FN4O3 (±0.9 kcal/mol)**

| isomer | ΔH relative to the lowest isomer listed (kcal/mol) |
| --- | --- |
| CC(=O)NCC(=O)Nc1cc2c(F)ccc(NO)c2cn1 | 0.0 |
| C=C(NC(=O)c1ccc(NN)c(CO)c1)c1cc(F)on1 | 50.4 |

**C13H17N3O2S (±0.3 kcal/mol)**

| isomer | ΔH relative to the lowest isomer listed (kcal/mol) |
| --- | --- |
| O=C(Nc1ccccc1)N[C@H]1CSCC[C@H]1/C=N/O | 0.0 |
| O=C(Nc1ccccc1)N[C@H]1CSCC[C@H]1/C=N\O | 0.7 |
| O=C(Nc1ccccc1)N[C@H]1CSCC[C@@H]1/C=N/O | 1.4 |
| O=C(Nc1ccccc1)N[C@H]1CSCC[C@@H]1/C=N\O | 2.7 |